Distorted molecules: calculated positions (Å), displacements from the relaxed shape (Å), forces (kJ/mol/Å, ±0.9) and work on the way back, half of force times distance (kJ/mol); atoms in the order of the SMILES, hydrogens last

C=C[C@@H](OC/C=C\O)C(=C)C:

atom x y z dx dy dz Fx Fy Fz work
C1 -0.455 -2.054 -1.838 -0.050 0.019 0.007 180.2 -321.4 7.5 7.5
C2 0.235 -1.828 -0.719 -0.040 -0.006 0.009 154.2 -127.5 63.7 2.4
C3 0.255 -0.539 0.025 0.011 -0.011 -0.005 26.0 -52.3 43.2 -0.3
O4 -0.414 0.387 -0.814 0.077 -0.034 -0.078 -49.9 155.1 179.7 11.6
C5 -0.378 1.783 -0.204 0.047 0.035 0.001 -244.7 -301.0 -51.1 11.0
C6 0.884 2.354 -0.372 -0.044 -0.024 -0.008 640.2 234.2 -33.5 16.8
C7 1.843 2.086 -1.359 0.085 -0.036 0.021 -497.5 -140.2 2.2 18.6
O8 1.495 1.209 -2.432 -0.046 -0.033 -0.047 430.2 301.8 41.7 15.9
C9 -0.368 -0.785 1.446 0.001 -0.063 0.047 -262.2 116.0 -662.9 19.4
C10 0.362 -0.654 2.449 -0.032 -0.013 -0.042 163.4 11.9 653.8 16.4
C11 -1.831 -0.990 1.415 0.004 0.031 -0.026 37.3 -261.5 132.2 5.7
H12 -1.078 -1.373 -2.296 -0.035 -0.046 -0.004 -109.0 138.6 -69.9 1.1
H13 -0.294 -3.051 -2.369 0.034 -0.017 -0.038 -43.4 141.5 81.6 3.5
H14 0.942 -2.618 -0.244 0.037 -0.033 0.042 -135.2 119.1 -103.2 6.6
H15 1.302 -0.199 0.174 0.030 -0.028 0.016 -37.7 -24.7 -7.6 0.3
H16 -0.676 1.735 0.854 0.040 -0.005 0.006 -9.6 -5.5 -42.9 0.3
H17 -1.123 2.265 -0.812 0.063 -0.034 -0.054 -54.7 37.3 2.0 2.4
H18 1.262 3.080 0.435 0.015 -0.020 0.062 -65.1 -106.5 -122.4 3.2
H19 2.733 2.616 -1.498 0.018 0.003 -0.026 113.4 37.2 -5.4 -1.1
H20 0.727 0.794 -2.182 0.004 0.030 0.000 -294.0 -165.2 103.2 3.1
H21 1.388 -0.402 2.415 -0.058 0.001 -0.007 86.3 12.8 -15.3 2.4
H22 -0.071 -0.774 3.500 -0.056 0.045 0.023 64.9 8.0 -143.4 3.3
H23 -2.426 -0.212 1.065 -0.017 -0.029 0.021 -59.9 155.6 -72.9 2.5
H24 -2.089 -1.891 0.827 -0.019 -0.004 0.006 12.8 42.3 20.1 0.1
H25 -2.097 -1.191 2.452 0.064 0.025 -0.009 -45.9 -5.3 -0.4 1.5

Sum of the work: 154.2 kJ/mol. Energy above the relaxed shape: 154.2 kJ/mol

O=C1OC[C@@H](C2CCC2)[C@H]1CCl:

atom x y z dx dy dz Fx Fy Fz work
O1 -0.204 -3.556 1.134 0.068 -0.186 0.134 -252.3 685.5 -491.5 105.3
C2 -0.614 -2.440 0.330 0.000 0.000 0.000 133.0 -549.4 419.8 0.0
O3 -1.856 -1.911 0.382 0.000 0.000 0.000 107.6 -97.2 38.7 0.0
C4 -1.945 -0.800 -0.532 0.000 0.000 0.000 7.3 24.8 -19.4 0.0
C5 -0.508 -0.316 -0.725 0.000 0.000 0.000 -9.0 -1.8 8.8 0.0
C6 -0.103 0.633 0.389 0.000 0.000 0.000 -0.5 1.8 3.6 0.0
C7 1.171 1.502 0.247 0.000 0.000 0.000 -0.2 1.6 -0.8 0.0
C8 0.404 2.653 0.931 0.000 0.000 0.000 1.8 2.1 -0.8 0.0
C9 -0.910 1.945 0.541 0.000 0.000 0.000 -0.4 -2.1 -2.6 0.0
C10 0.214 -1.666 -0.687 0.000 0.000 0.000 11.0 -44.1 34.4 0.0
C11 1.681 -1.704 -0.339 0.000 0.000 0.000 8.7 -0.6 4.6 0.0
Cl12 2.655 -0.987 -1.652 0.000 0.000 0.000 -1.1 1.9 -2.4 0.0
H13 -2.387 -1.155 -1.464 0.000 0.000 0.000 0.2 -4.7 3.5 0.0
H14 -2.599 -0.060 -0.080 0.000 0.000 0.000 -0.1 -4.7 3.7 0.0
H15 -0.392 0.182 -1.688 0.000 0.000 0.000 0.7 -4.1 -0.4 0.0
H16 -0.090 0.107 1.349 0.000 0.000 0.000 0.7 -1.0 0.0 0.0
H17 2.093 1.154 0.705 0.000 0.000 0.000 0.1 -0.5 0.5 0.0
H18 1.364 1.723 -0.803 0.000 0.000 0.000 0.2 -0.1 -0.4 0.0
H19 0.565 3.662 0.560 0.000 0.000 0.000 -0.2 -1.3 0.1 0.0
H20 0.552 2.641 2.009 0.000 0.000 0.000 -0.2 -0.4 0.4 0.0
H21 -1.734 1.961 1.250 0.000 0.000 0.000 -1.2 0.2 1.4 0.0
H22 -1.267 2.288 -0.431 0.000 0.000 0.000 0.0 0.7 -0.6 0.0
H23 0.070 -2.174 -1.647 0.000 0.000 0.000 -1.1 -3.0 0.3 0.0
H24 1.898 -1.142 0.565 0.000 0.000 0.000 -1.6 -2.3 -1.6 0.0
H25 2.013 -2.728 -0.209 0.000 0.000 0.000 -3.3 -1.0 0.8 0.0

Sum of the work: 105.3 kJ/mol. Energy above the relaxed shape: 138.0 kJ/mol

CC#C/C=C\C=N\c1cccs1:

atom x y z dx dy dz Fx Fy Fz work
C1 2.431 0.739 -3.322 -0.001 0.015 0.027 58.5 -26.5 -124.2 1.9
C2 2.090 1.404 -2.092 0.009 0.021 0.005 -53.0 91.8 200.2 -1.2
C3 1.796 1.942 -1.026 0.011 0.018 0.030 70.8 -134.0 -272.9 4.9
C4 1.455 2.588 0.163 -0.003 -0.004 0.006 139.2 84.6 -169.5 0.9
C5 0.660 2.092 1.052 0.020 0.002 -0.054 -277.0 -110.2 401.0 13.7
C6 -0.033 0.801 1.033 -0.032 0.000 0.038 91.1 25.1 -137.8 4.1
N7 -0.837 0.388 1.938 -0.052 0.003 0.012 54.4 95.6 -8.9 1.3
C8 -1.445 -0.819 1.705 -0.022 0.016 -0.034 14.2 1.3 194.9 3.5
C9 -1.814 -1.480 0.614 -0.009 0.012 0.021 -35.1 -15.0 -355.9 3.7
C10 -2.487 -2.703 0.885 -0.015 0.009 0.019 18.2 32.3 -99.6 0.9
C11 -2.611 -2.926 2.205 -0.022 0.034 -0.001 -55.2 -148.3 60.8 1.9
S12 -1.901 -1.709 3.103 0.011 -0.005 -0.044 12.9 67.9 130.2 3.0
H13 1.832 -0.150 -3.507 0.019 0.008 0.001 -14.1 -1.2 21.4 0.1
H14 2.276 1.390 -4.203 -0.011 -0.008 -0.012 11.5 -15.8 49.0 0.3
H15 3.485 0.404 -3.346 0.011 -0.007 -0.006 -43.9 29.0 13.5 0.4
H16 1.877 3.555 0.303 -0.026 -0.011 -0.005 25.8 58.1 21.8 0.7
H17 0.453 2.644 1.977 0.018 -0.017 -0.023 13.1 3.2 -41.4 -0.6
H18 0.211 0.211 0.138 -0.004 0.007 0.030 -22.1 -17.0 21.4 -0.3
H19 -1.657 -1.056 -0.424 -0.012 0.038 -0.026 -23.7 -65.3 131.5 2.8
H20 -2.841 -3.377 0.131 0.012 -0.002 0.026 -13.3 -8.9 -21.0 0.3
H21 -3.064 -3.807 2.672 -0.024 0.007 -0.011 27.7 53.5 -14.6 0.1

Sum of the work: 42.4 kJ/mol. Energy above the relaxed shape: 41.9 kJ/mol

CC(=O)O[C@@H]1COC(=O)[C@@H]1CC(=O)O:

atom x y z dx dy dz Fx Fy Fz work
C1 2.880 0.554 1.400 -0.004 -0.001 0.006 60.4 229.1 -144.5 0.7
C2 1.426 0.713 1.560 0.019 -0.007 -0.011 -193.7 50.3 91.2 2.5
O3 0.867 1.374 2.410 0.003 -0.010 -0.005 48.4 -15.7 -24.8 -0.2
O4 0.705 0.022 0.651 -0.021 0.011 0.010 114.1 -76.1 -107.0 2.2
C5 -0.724 0.096 0.641 -0.023 -0.051 -0.059 137.9 441.6 352.0 23.2
C6 -1.236 -0.692 1.816 0.049 0.014 -0.002 -152.0 -138.2 -107.3 4.6
O7 -1.453 -2.040 1.209 -0.011 -0.016 -0.057 30.2 70.1 389.7 11.8
C8 -1.434 -1.984 -0.057 -0.001 -0.012 0.028 8.8 -81.3 -394.4 5.0
O9 -1.514 -2.997 -0.736 0.030 -0.054 0.039 -0.1 136.0 19.2 3.3
C10 -1.258 -0.490 -0.544 0.016 0.040 -0.011 -18.5 -292.0 -122.2 5.3
C11 -0.470 -0.416 -1.821 0.026 -0.002 0.003 -273.0 94.7 -122.9 3.8
C12 -0.460 1.016 -2.364 -0.006 0.015 -0.040 -121.0 40.0 209.6 3.5
O13 -1.080 1.941 -1.794 -0.031 0.010 0.050 187.4 -187.8 -215.4 9.2
O14 0.326 1.086 -3.454 -0.013 -0.036 -0.050 -49.9 263.7 18.4 4.9
H15 3.429 1.089 2.179 0.025 -0.062 0.044 -32.5 5.4 -25.3 1.1
H16 3.153 0.964 0.368 -0.017 0.100 -0.023 -19.1 -53.2 137.0 4.1
H17 3.163 -0.441 1.431 0.015 0.055 -0.073 40.9 -196.5 -9.0 4.8
H18 -0.964 1.205 0.794 -0.005 0.008 0.003 8.9 -146.4 -34.4 0.7
H19 -0.630 -0.789 2.688 0.003 -0.014 0.006 71.4 -7.1 14.3 -0.2
H20 -2.220 -0.388 2.137 0.041 -0.059 0.015 -26.1 34.9 1.4 1.6
H21 -2.226 -0.102 -0.737 0.056 0.031 -0.059 -99.6 34.7 0.2 2.3
H22 0.496 -0.747 -1.712 -0.030 0.024 -0.007 216.6 -79.4 16.5 4.3
H23 -0.999 -1.065 -2.565 -0.042 -0.024 0.022 59.1 43.3 47.7 1.2
H24 0.350 2.073 -3.671 0.050 0.025 0.000 1.7 -170.2 10.0 2.1

Sum of the work: 101.7 kJ/mol. Energy above the relaxed shape: 100.0 kJ/mol

C[Si](C)(C)C/C(S)=N/O:

atom x y z dx dy dz Fx Fy Fz work
C1 1.827 -0.458 1.143 0.000 0.000 0.000 -47.0 -44.2 218.9 0.0
Si2 0.548 0.688 0.413 0.000 0.000 0.000 -6.3 1.1 8.3 0.0
C3 0.526 2.294 1.367 0.000 0.000 0.000 3.1 -1.3 -1.4 0.0
C4 0.905 0.994 -1.390 0.000 0.000 0.000 4.0 -1.7 1.1 0.0
C5 -1.192 -0.050 0.556 0.000 0.000 0.000 2.5 -0.5 -0.8 0.0
C6 -1.427 -1.249 -0.301 0.000 0.000 0.000 -0.1 -1.1 -0.4 0.0
S7 -0.870 -2.781 0.357 0.000 0.000 0.000 0.4 0.0 0.2 0.0
N8 -1.978 -1.076 -1.445 0.000 0.000 0.000 0.0 0.8 0.3 0.0
O9 -2.086 -2.275 -2.176 0.000 0.000 0.000 0.7 -1.4 1.0 0.0
H10 2.816 0.003 1.095 0.000 0.000 0.000 -0.5 -1.9 9.4 0.0
H11 1.591 -0.697 2.296 -0.021 -0.022 0.105 50.6 50.0 -243.9 13.9
H12 1.868 -1.406 0.607 0.000 0.000 0.000 -1.1 -3.1 8.8 0.0
H13 -0.215 2.984 0.964 0.000 0.000 0.000 -0.8 1.2 -0.5 0.0
H14 1.500 2.785 1.321 0.000 0.000 0.000 -1.1 -0.2 -0.1 0.0
H15 0.291 2.124 2.419 0.000 0.000 0.000 -0.6 -0.3 0.5 0.0
H16 1.882 1.463 -1.516 0.000 0.000 0.000 0.3 0.1 -0.5 0.0
H17 0.156 1.649 -1.835 0.000 0.000 0.000 -1.5 0.5 0.3 0.0
H18 0.904 0.060 -1.952 0.000 0.000 0.000 -0.5 -0.5 -0.6 0.0
H19 -1.404 -0.293 1.599 0.000 0.000 0.000 0.3 -0.2 1.1 0.0
H20 -1.896 0.725 0.247 0.000 0.000 0.000 -1.4 1.2 -0.6 0.0
H21 -1.235 -3.521 -0.695 0.000 0.000 0.000 -0.2 0.5 -0.3 0.0
H22 -2.534 -1.984 -2.972 0.000 0.000 0.000 -0.9 0.8 -1.2 0.0

Sum of the work: 13.9 kJ/mol. Energy above the relaxed shape: 15.4 kJ/mol